**Computed conformers (isolated molecules, atoms numbered as in the SMILES, hydrogens last, ±0.4 kJ/mol)**

CN(C)[C@H](C=O)S[C@H]1N[C@](F)(CSc2nnno2)CO1:

conformer	shape	relative energy (kJ/mol)
1	C1-N2-C4-C5 73°; N2-C4-C5-O6 -180°; N2-C4-S7-C8 109°; C4-S7-C8-N9 -178°; N9-C10-C12-S13 59°	0.00
2	C1-N2-C4-C5 -162°; N2-C4-C5-O6 -149°; N2-C4-S7-C8 87°; C4-S7-C8-N9 106°; N9-C10-C12-S13 177°	4.13
3	C1-N2-C4-C5 -70°; N2-C4-C5-O6 -4°; N2-C4-S7-C8 -97°; C4-S7-C8-N9 -54°; N9-C10-C12-S13 -65°; hydrogen bond N9-H···N15 2.14 Å	4.38
4	C1-N2-C4-C5 180°; N2-C4-C5-O6 -24°; N2-C4-S7-C8 58°; C4-S7-C8-N9 95°; N9-C10-C12-S13 177°	5.94
5	C1-N2-C4-C5 -58°; N2-C4-C5-O6 -24°; N2-C4-S7-C8 57°; C4-S7-C8-N9 95°; N9-C10-C12-S13 176°	5.99

CN(C)[C@H](C=O)S[C@H]1N[C@@](F)(CSc2nnno2)CO1:

conformer	shape	relative energy (kJ/mol)
1	C1-N2-C4-C5 -161°; N2-C4-C5-O6 -173°; N2-C4-S7-C8 -133°; C4-S7-C8-N9 -62°; N9-C10-C12-S13 -55°; hydrogen bond N9-H···O6 2.11 Å	0.00
2	C1-N2-C4-C5 -73°; N2-C4-C5-O6 0°; N2-C4-S7-C8 -68°; C4-S7-C8-N9 178°; N9-C10-C12-S13 -175°	13.69
3	C1-N2-C4-C5 71°; N2-C4-C5-O6 116°; N2-C4-S7-C8 -162°; C4-S7-C8-N9 -70°; N9-C10-C12-S13 -67°	14.60
4	C1-N2-C4-C5 72°; N2-C4-C5-O6 152°; N2-C4-S7-C8 -171°; C4-S7-C8-N9 47°; N9-C10-C12-S13 44°	16.02
5	C1-N2-C4-C5 -54°; N2-C4-C5-O6 128°; N2-C4-S7-C8 -151°; C4-S7-C8-N9 -60°; N9-C10-C12-S13 176°	22.36

CN(C)[C@H](C=O)S[C@@H]1N[C@](F)(CSc2nnno2)CO1:

conformer	shape	relative energy (kJ/mol)
1	C1-N2-C4-C5 -57°; N2-C4-C5-O6 127°; N2-C4-S7-C8 -159°; C4-S7-C8-N9 52°; N9-C10-C12-S13 -55°	0.00
2	C1-N2-C4-C5 60°; N2-C4-C5-O6 -3°; N2-C4-S7-C8 -77°; C4-S7-C8-N9 61°; N9-C10-C12-S13 -179°; hydrogen bond N9-H···N2 2.04 Å	3.23
3	C1-N2-C4-C5 -161°; N2-C4-C5-O6 171°; N2-C4-S7-C8 104°; C4-S7-C8-N9 92°; N9-C10-C12-S13 175°; hydrogen bond N9-H···O6 2.25 Å	14.03
4	C1-N2-C4-C5 -162°; N2-C4-C5-O6 -160°; N2-C4-S7-C8 -162°; C4-S7-C8-N9 -108°; N9-C10-C12-S13 68°; hydrogen bond N9-H···O6 2.26 Å	15.98
5	C1-N2-C4-C5 69°; N2-C4-C5-O6 -147°; N2-C4-S7-C8 -162°; C4-S7-C8-N9 162°; N9-C10-C12-S13 173°	23.22

CN(C)[C@H](C=O)S[C@@H]1N[C@@](F)(CSc2nnno2)CO1:

conformer	shape	relative energy (kJ/mol)
1	C1-N2-C4-C5 60°; N2-C4-C5-O6 -3°; N2-C4-S7-C8 -81°; C4-S7-C8-N9 43°; N9-C10-C12-S13 51°; hydrogen bond N9-H···N2 2.09 Å	0.00
2	C1-N2-C4-C5 -177°; N2-C4-C5-O6 138°; N2-C4-S7-C8 49°; C4-S7-C8-N9 -173°; N9-C10-C12-S13 76°; hydrogen bond N9-H···N15 2.09 Å	8.48
3	C1-N2-C4-C5 -60°; N2-C4-C5-O6 144°; N2-C4-S7-C8 -150°; C4-S7-C8-N9 -69°; N9-C10-C12-S13 -179°; hydrogen bond N9-H···O6 2.03 Å	9.63
4	C1-N2-C4-C5 -177°; N2-C4-C5-O6 134°; N2-C4-S7-C8 51°; C4-S7-C8-N9 -163°; N9-C10-C12-S13 51°	13.31
5	C1-N2-C4-C5 -59°; N2-C4-C5-O6 144°; N2-C4-S7-C8 -157°; C4-S7-C8-N9 -87°; N9-C10-C12-S13 -53°; hydrogen bond N9-H···O6 2.17 Å	18.03

C=C[C@H](CF)N/C=C\O:

conformer	shape	relative energy (kJ/mol)
1	C1-C2-C3-C4 -109°; C2-C3-C4-F5 -178°; C2-C3-N6-C7 -69°; C3-N6-C7-C8 125°; C7-C8-O9-H19 0°	0.00
2	C1-C2-C3-C4 -118°; C2-C3-C4-F5 70°; C2-C3-N6-C7 -163°; C3-N6-C7-C8 -124°; C7-C8-O9-H19 -1°	5.40
3	C1-C2-C3-C4 -112°; C2-C3-C4-F5 -179°; C2-C3-N6-C7 -66°; C3-N6-C7-C8 -143°; C7-C8-O9-H19 171°	6.72
4	C1-C2-C3-C4 -120°; C2-C3-C4-F5 -63°; C2-C3-N6-C7 -62°; C3-N6-C7-C8 144°; C7-C8-O9-H19 -169°	10.27
5	C1-C2-C3-C4 -115°; C2-C3-C4-F5 70°; C2-C3-N6-C7 -159°; C3-N6-C7-C8 146°; C7-C8-O9-H19 -174°	15.65

COCc1cc(C(C)(C)C)c(OC(F)(F)F)[nH]1:

conformer	shape	relative energy (kJ/mol)
1	C1-O2-C3-C4 -67°; O2-C3-C4-C5 131°; C5-C6-C7-C8 -69°; C6-C11-O12-C13 -104°; C11-O12-C13-F14 55°	0.00
2	C1-O2-C3-C4 67°; O2-C3-C4-C5 -130°; C5-C6-C7-C8 -67°; C6-C11-O12-C13 -108°; C11-O12-C13-F14 54°	0.28
3	C1-O2-C3-C4 -175°; O2-C3-C4-C5 -145°; C5-C6-C7-C8 49°; C6-C11-O12-C13 -107°; C11-O12-C13-F14 53°	3.45
4	C1-O2-C3-C4 -177°; O2-C3-C4-C5 -142°; C5-C6-C7-C8 -167°; C6-C11-O12-C13 103°; C11-O12-C13-F14 -57°	3.67